## Heats of reaction, calculated (isolated molecules, 298.15 K, ±0.02 to 0.05 eV)

reaction: ΔH (eV)
- C#Cc1cccc(C=CB(O)O)c1 + hydrogen, [H][H] -> C#Cc1cccc(CCB(O)O)c1: -1.072
- C#Cc1cccc(C=CB(O)O)c1 + hydrogen, [H][H] -> C=Cc1cccc(C=CB(O)O)c1: -1.772
- C#Cc1cccc(C=CB(O)O)c1 + chlorine, ClCl -> C#Cc1ccc(Cl)c(C=CB(O)O)c1 + hydrogen chloride, Cl: -1.221
- C#Cc1cccc(C=CB(O)O)c1 + bromine, BrBr -> C#Cc1cccc(C(Br)C(Br)B(O)O)c1: -1.017
- COC(=O)c1cnc(S(C)(=O)=O)cn1 + chlorine, ClCl -> CS(=O)(=O)c1cnc(C(=O)OCCl)cn1 + hydrogen chloride, Cl: -1.183
- COC(=O)c1cnc(S(C)(=O)=O)cn1 + chlorine, ClCl -> COC(=O)c1cnc(S(=O)(=O)CCl)cn1 + hydrogen chloride, Cl: -0.991
- COC(=O)c1cnc(S(C)(=O)=O)cn1 + methane, C -> methyl formate, COC=O + Cc1cnc(S(C)(=O)=O)cn1: 0.136
- COC(=O)c1cnc(S(C)(=O)=O)cn1 + chlorine, ClCl -> COC(=O)c1cnc(S(C)(=O)=O)c(Cl)n1 + hydrogen chloride, Cl: -1.127
- O=C(Cc1ccccc1)Nc1cccc(Cl)c1 + water, O -> Nc1cccc(Cl)c1 + carboxymethylbenzene, O=C(O)Cc1ccccc1: 0.167
- O=C(Cc1ccccc1)Nc1cccc(Cl)c1 + nitric acid, O[N+](=O)[O-] -> O=C(Cc1cccc([N+](=O)[O-])c1)Nc1cccc(Cl)c1 + water, O: -1.243
- O=C(Cc1ccccc1)Nc1cccc(Cl)c1 + nitric acid, O[N+](=O)[O-] -> O=C(Cc1ccccc1)Nc1cc(Cl)ccc1[N+](=O)[O-] + water, O: -1.263
- O=C(Cc1ccccc1)Nc1cccc(Cl)c1 + methane, C -> ethylbenzene, CCc1ccccc1 + O=CNc1cccc(Cl)c1: 0.436
- CC(=O)c1nnoc1Cl + hydroxylamine, NO -> CC(=NO)c1nnoc1Cl + water, O: -0.474
- CC(=O)c1nnoc1Cl + hydrogen cyanide, C#N -> CC(O)(C#N)c1nnoc1Cl: -0.235
- CC(=O)c1nnoc1Cl + hydrogen, [H][H] -> CC(O)c1nnoc1Cl: -0.587
- CC(=O)c1nnoc1Cl + water, O -> CC(O)(O)c1nnoc1Cl: -0.100
- O=C(CNNc1ccn[nH]1)c1nc2ccncc2[nH]1 + water, O -> OC(O)(CNNc1ccn[nH]1)c1nc2ccncc2[nH]1: -0.270
- O=C(CNNc1ccn[nH]1)c1nc2ccncc2[nH]1 + chlorine, ClCl -> O=C(CNNc1[nH]ncc1Cl)c1nc2ccncc2[nH]1 + hydrogen chloride, Cl: -1.156
- O=C(CNNc1ccn[nH]1)c1nc2ccncc2[nH]1 + nitric acid, O[N+](=O)[O-] -> O=C(CNNc1[nH]ncc1[N+](=O)[O-])c1nc2ccncc2[nH]1 + water, O: -1.464
- O=C(CNNc1ccn[nH]1)c1nc2ccncc2[nH]1 + hydrogen cyanide, C#N -> N#CC(O)(CNNc1ccn[nH]1)c1nc2ccncc2[nH]1: -0.336
- CSCNC(=O)c1cccc(Br)c1 + hydrogen peroxide, OO -> CS(=O)CNC(=O)c1cccc(Br)c1 + water, O: -2.303
- CSCNC(=O)c1cccc(Br)c1 + nitric acid, O[N+](=O)[O-] -> CSCNC(=O)c1cc(Br)ccc1[N+](=O)[O-] + water, O: -1.029
- CSCNC(=O)c1cccc(Br)c1 + methane, C -> CSCNC=O + Cc1cccc(Br)c1: 0.344
- CSCNC(=O)c1cccc(Br)c1 + nitric acid, O[N+](=O)[O-] -> CSCNC(=O)c1cc(Br)cc([N+](=O)[O-])c1 + water, O: -1.229
- CN(C)COP(=O)(O)OP(=O)(O)O + water, O -> CN(C)CO + O=P(O)(O)OP(=O)(O)O: 0.254
- CN(C)COP(=O)(O)OP(=O)(O)O + chlorine, ClCl -> CN(CCl)COP(=O)(O)OP(=O)(O)O + hydrogen chloride, Cl: -1.396
- CN(C)COP(=O)(O)OP(=O)(O)O + chlorine, ClCl -> CN(C)C(Cl)OP(=O)(O)OP(=O)(O)O + hydrogen chloride, Cl: -1.224
- CCCC=Cc1cccc(CN)c1 + methane, C -> ethane, CC + CCC=Cc1cccc(CN)c1: 0.122
- CCCC=Cc1cccc(CN)c1 + water, O -> CCCCC(O)c1cccc(CN)c1: -0.305
- CCCC=Cc1cccc(CN)c1 + nitric acid, O[N+](=O)[O-] -> CCCC=Cc1ccc([N+](=O)[O-])c(CN)c1 + water, O: -1.291
- CCCC=Cc1cccc(CN)c1 + 1,3-butadiene, C=CC=C -> CCCC1CC=CCC1c1cccc(CN)c1: -1.587
- CCCOc1cccc(OC(C)=O)c1 + chlorine, ClCl -> CCCOc1cccc(OC(C)=O)c1Cl + hydrogen chloride, Cl: -1.167
- CCCOc1cccc(OC(C)=O)c1 + nitric acid, O[N+](=O)[O-] -> CCCOc1cc(OC(C)=O)ccc1[N+](=O)[O-] + water, O: -1.106
- CCCOc1cccc(OC(C)=O)c1 + nitric acid, O[N+](=O)[O-] -> CCCOc1ccc([N+](=O)[O-])c(OC(C)=O)c1 + water, O: -1.207
- CCCOc1cccc(OC(C)=O)c1 + chlorine, ClCl -> CC(=O)Oc1cccc(OCC(C)Cl)c1 + hydrogen chloride, Cl: -1.330
- CSC(C)CS(C)(=O)=O + methane, C -> dimethyl sulfone, CS(C)(=O)=O + CSC(C)C: 0.098
- CSC(C)CS(C)(=O)=O + hydrogen peroxide, OO -> CC(CS(C)(=O)=O)S(C)=O + water, O: -2.289
- CSC(C)CS(C)(=O)=O + chlorine, ClCl -> CSC(C)(Cl)CS(C)(=O)=O + hydrogen chloride, Cl: -1.218
- CSC(C)CS(C)(=O)=O + chlorine, ClCl -> CSC(C)CS(=O)(=O)CCl + hydrogen chloride, Cl: -0.988
- FC(F)(F)C1CCN(Cc2ccccc2)CC1 + chlorine, ClCl -> FC(F)(F)C1CCN(Cc2ccccc2Cl)CC1 + hydrogen chloride, Cl: -1.251
- FC(F)(F)C1CCN(Cc2ccccc2)CC1 + methane, C -> CC1CCN(Cc2ccccc2)CC1 + fluoroform, FC(F)F: 0.418
- FC(F)(F)C1CCN(Cc2ccccc2)CC1 + methane, C -> CN1CCC(C(F)(F)F)CC1 + toluene, Cc1ccccc1: 0.186
- FC(F)(F)C1CCN(Cc2ccccc2)CC1 + chlorine, ClCl -> FC(F)(F)C1(Cl)CCN(Cc2ccccc2)CC1 + hydrogen chloride, Cl: -1.201
- C=CCOCC=Cc1ccco1 + water, O -> C=CCOCCC(O)c1ccco1: -0.313
- C=CCOCC=Cc1ccco1 + nitric acid, O[N+](=O)[O-] -> C=CCOCC=Cc1occc1[N+](=O)[O-] + water, O: -1.209
- C=CCOCC=Cc1ccco1 + methane, C -> ethylene, C=C + CCOCC=Cc1ccco1: 0.177
- C=CCOCC=Cc1ccco1 + 1,3-butadiene, C=CC=C -> C=CCOCC1CC=CCC1c1ccco1: -1.647